Conformers of C=Cc1cc(C(F)(F)F)n[nH]1, computed (isolated molecules, atoms numbered as in the SMILES, hydrogens last, ±0.4 kJ/mol)

| conformer | shape | relative energy (kJ/mol) |
| --- | --- | --- |
| 1 | C1-C2-C3-C4 -180°; C4-C5-C6-F7 1° | 0.0 |
| 2 | C1-C2-C3-C4 0°; C4-C5-C6-F7 -121° | 0.5 |